Tautomeric equilibria, computed (isolated molecules, 298.15 K, ±0.5 kcal/mol)

{"tautomer_a": "C=C(O)c1ccc(Cl)cc1", "tautomer_b": "CC(=O)c1ccc(Cl)cc1", "delta_h_a_to_b_kcal_per_mol": -12.2, "delta_g_a_to_b_kcal_per_mol": -12.5}
{"tautomer_a": "CC(C)c1ccc(C=C(O)O)cc1", "tautomer_b": "CC(C)c1ccc(CC(=O)O)cc1", "delta_h_a_to_b_kcal_per_mol": -21.2, "delta_g_a_to_b_kcal_per_mol": -21.3}